Enthalpies of homolysis (calculated, isolated molecules, 298.15 K, some bonds left out, machine-learned potential, ±0.6 kcal/mol)

**C=CC(=O)C=CC(O)S(C)=O**

| bond | radicals formed | enthalpy of homolysis (kcal/mol) |
| --- | --- | --- |
| C-C | vinyl radical ([CH]=C) + CS(=O)C(O)C=C[C]=O | 96.5 |
| C-C | C=C[C]=O + [CH]=CC(O)S(C)=O | 97.7 |
| C-C | [CH]=CC(=O)C=C + CS(=O)[CH]O | 97.7 |
| C-O | C=CC(=O)C=C[CH]S(C)=O + hydroxyl radical ([OH]) | 83.3 |
| C-S | C=CC(=O)C=C[CH]O + C[S]=O | 35.2 |
| C-S | C=CC(=O)C=CC(O)[S]=O + methyl radical ([CH3]) | 57.3 |
| C-H | [CH]=CC(=O)C=CC(O)S(C)=O + hydrogen atom ([H]) | 111.1 |
| C-H | C=[C]C(=O)C=CC(O)S(C)=O + hydrogen atom ([H]) | 108.2 |
| C-H | C=CC(=O)[C]=CC(O)S(C)=O + hydrogen atom ([H]) | 109.6 |
| C-H | C=CC(=O)C=[C]C(O)S(C)=O + hydrogen atom ([H]) | 111.0 |
| C-H | C=CC(=O)C=C[C](O)S(C)=O + hydrogen atom ([H]) | 76.6 |
| C-H | [CH2]S(=O)C(O)C=CC(=O)C=C + hydrogen atom ([H]) | 103.1 |

**C=CC(O)C=CC(=O)C(F)(F)F**

| bond | radicals formed | enthalpy of homolysis (kcal/mol) |
| --- | --- | --- |
| C-C | vinyl radical ([CH]=C) + O=C(C=C[CH]O)C(F)(F)F | 69.2 |
| C-O | C=C[CH]C=CC(=O)C(F)(F)F + hydroxyl radical ([OH]) | 67.7 |
| C-C | C=C[CH]O + [CH]=CC(=O)C(F)(F)F | 83.9 |
| C-C | [CH]=CC(O)C=C + O=[C]C(F)(F)F | 101.9 |
| C-C | C=CC(O)C=C[C]=O + F[C](F)F | 84.5 |
| C-F | C=CC(O)C=CC(=O)[C](F)F + fluorine atom ([F]) | 116.9 |
| C-H | [CH]=CC(O)C=CC(=O)C(F)(F)F + hydrogen atom ([H]) | 111.9 |
| C-H | C=[C]C(O)C=CC(=O)C(F)(F)F + hydrogen atom ([H]) | 110.3 |
| C-H | C=C[C](O)C=CC(=O)C(F)(F)F + hydrogen atom ([H]) | 66.4 |
| O-H | C=CC([O])C=CC(=O)C(F)(F)F + hydrogen atom ([H]) | 108.6 |
| C-H | C=CC(O)[C]=CC(=O)C(F)(F)F + hydrogen atom ([H]) | 110.6 |
| C-H | C=CC(O)C=[C]C(=O)C(F)(F)F + hydrogen atom ([H]) | 110.6 |

**C=CC(O)C=CC(=O)S(C)=O**

| bond | radicals formed | enthalpy of homolysis (kcal/mol) |
| --- | --- | --- |
| C-C | vinyl radical ([CH]=C) + CS(=O)C(=O)C=C[CH]O | 69.0 |
| C-O | C=C[CH]C=CC(=O)S(C)=O + hydroxyl radical ([OH]) | 69.3 |
| C-C | C=C[CH]O + [CH]=CC(=O)S(C)=O | 83.0 |
| C-S | C=CC(O)C=C[C]=O + C[S]=O | 45.2 |
| C-S | C=CC(O)C=CC(=O)[S]=O + methyl radical ([CH3]) | 52.9 |
| C-H | [CH]=CC(O)C=CC(=O)S(C)=O + hydrogen atom ([H]) | 112.6 |
| C-H | C=[C]C(O)C=CC(=O)S(C)=O + hydrogen atom ([H]) | 111.4 |
| C-H | C=C[C](O)C=CC(=O)S(C)=O + hydrogen atom ([H]) | 60.4 |
| O-H | C=CC([O])C=CC(=O)S(C)=O + hydrogen atom ([H]) | 109.4 |
| C-H | C=CC(O)[C]=CC(=O)S(C)=O + hydrogen atom ([H]) | 110.8 |
| C-H | C=CC(O)C=[C]C(=O)S(C)=O + hydrogen atom ([H]) | 111.3 |
| C-H | [CH2]S(=O)C(=O)C=CC(O)C=C + hydrogen atom ([H]) | 101.1 |

**C=CCC(=O)C=CC(O)C(=O)OC**

| bond | radicals formed | enthalpy of homolysis (kcal/mol) |
| --- | --- | --- |
| C-C | vinyl radical ([CH]=C) + [CH2]C(=O)C=CC(O)C(=O)OC | 93.8 |
| C-C | allyl radical ([CH2]C=C) + COC(=O)C(O)C=C[C]=O | 68.9 |
| C-C | C=CC[C]=O + [CH]=CC(O)C(=O)OC | 97.2 |
| C-C | [CH]=CC(=O)CC=C + COC(=O)[CH]O | 86.4 |
| C-O | C=CCC(=O)C=C[CH]C(=O)OC + hydroxyl radical ([OH]) | 76.6 |
| C-C | C=CCC(=O)C=C[CH]O + CO[C]=O | 71.1 |
| C-O | C=CCC(=O)C=CC(O)[C]=O + methoxy radical (C[O]) | 102.6 |
| C-O | C=CCC(=O)C=CC(O)C([O])=O + methyl radical ([CH3]) | 91.3 |
| C-H | [CH]=CCC(=O)C=CC(O)C(=O)OC + hydrogen atom ([H]) | 111.1 |
| C-H | C=[C]CC(=O)C=CC(O)C(=O)OC + hydrogen atom ([H]) | 108.8 |
| C-H | C=C[CH]C(=O)C=CC(O)C(=O)OC + hydrogen atom ([H]) | 82.2 |
| C-H | C=CCC(=O)[C]=CC(O)C(=O)OC + hydrogen atom ([H]) | 109.3 |
| C-H | C=CCC(=O)C=[C]C(O)C(=O)OC + hydrogen atom ([H]) | 111.1 |
| C-H | C=CCC(=O)C=C[C](O)C(=O)OC + hydrogen atom ([H]) | 70.5 |
| O-H | C=CCC(=O)C=CC([O])C(=O)OC + hydrogen atom ([H]) | 112.4 |
| C-H | [CH2]OC(=O)C(O)C=CC(=O)CC=C + hydrogen atom ([H]) | 100.6 |

**C=CCC(=O)C=CC(O)CC(C)=O**

| bond | radicals formed | enthalpy of homolysis (kcal/mol) |
| --- | --- | --- |
| C-C | vinyl radical ([CH]=C) + [CH2]C(=O)C=CC(O)CC(C)=O | 93.2 |
| C-C | allyl radical ([CH2]C=C) + CC(=O)CC(O)C=C[C]=O | 68.1 |
| C-C | C=CC[C]=O + [CH]=CC(O)CC(C)=O | 96.8 |
| C-C | [CH]=CC(=O)CC=C + CC(=O)C[CH]O | 97.1 |
| C-O | C=CCC(=O)C=C[CH]CC(C)=O + hydroxyl radical ([OH]) | 80.3 |
| C-C | C=CCC(=O)C=C[CH]O + [CH2]C(C)=O | 64.3 |
| C-C | [CH2]C(O)C=CC(=O)CC=C + acetyl radical (C[C]=O) | 87.3 |
| C-C | C=CCC(=O)C=CC(O)C[C]=O + methyl radical ([CH3]) | 86.1 |
| C-H | [CH]=CCC(=O)C=CC(O)CC(C)=O + hydrogen atom ([H]) | 111.6 |
| C-H | C=[C]CC(=O)C=CC(O)CC(C)=O + hydrogen atom ([H]) | 107.6 |
| C-H | C=C[CH]C(=O)C=CC(O)CC(C)=O + hydrogen atom ([H]) | 80.9 |
| C-H | C=CCC(=O)[C]=CC(O)CC(C)=O + hydrogen atom ([H]) | 109.5 |
| C-H | C=CCC(=O)C=[C]C(O)CC(C)=O + hydrogen atom ([H]) | 109.4 |
| C-H | C=CCC(=O)C=C[C](O)CC(C)=O + hydrogen atom ([H]) | 74.1 |
| O-H | C=CCC(=O)C=CC([O])CC(C)=O + hydrogen atom ([H]) | 108.7 |
| C-H | C=CCC(=O)C=CC(O)[CH]C(C)=O + hydrogen atom ([H]) | 94.5 |
| C-H | [CH2]C(=O)CC(O)C=CC(=O)CC=C + hydrogen atom ([H]) | 96.9 |

**C=CCC(=O)C=CC(O)c1ccc(OC)cc1**

| bond | radicals formed | enthalpy of homolysis (kcal/mol) |
| --- | --- | --- |
| C-C | vinyl radical ([CH]=C) + [CH2]C(=O)C=CC(O)c1ccc(OC)cc1 | 93.9 |
| C-C | allyl radical ([CH2]C=C) + COc1ccc(C(O)C=C[C]=O)cc1 | 68.2 |
| C-C | C=CC[C]=O + [CH]=CC(O)c1ccc(OC)cc1 | 97.0 |
| C-C | [CH]=CC(=O)CC=C + COc1ccc([CH]O)cc1 | 86.7 |
| C-O | C=CCC(=O)C=C[CH]c1ccc(OC)cc1 + hydroxyl radical ([OH]) | 74.1 |
| C-C | C=CCC(=O)C=C[CH]O + COc1cc[c]cc1 | 81.2 |
| C-O | C=CCC(=O)C=CC(O)c1cc[c]cc1 + methoxy radical (C[O]) | 102.2 |
| C-O | C=CCC(=O)C=CC(O)c1ccc([O])cc1 + methyl radical ([CH3]) | 64.8 |
| C-H | [CH]=CCC(=O)C=CC(O)c1ccc(OC)cc1 + hydrogen atom ([H]) | 111.7 |
| C-H | C=[C]CC(=O)C=CC(O)c1ccc(OC)cc1 + hydrogen atom ([H]) | 107.8 |
| C-H | C=C[CH]C(=O)C=CC(O)c1ccc(OC)cc1 + hydrogen atom ([H]) | 81.2 |
| C-H | C=CCC(=O)[C]=CC(O)c1ccc(OC)cc1 + hydrogen atom ([H]) | 108.3 |
| C-H | C=CCC(=O)C=[C]C(O)c1ccc(OC)cc1 + hydrogen atom ([H]) | 107.5 |
| C-H | C=CCC(=O)C=C[C](O)c1ccc(OC)cc1 + hydrogen atom ([H]) | 62.2 |
| O-H | C=CCC(=O)C=CC([O])c1ccc(OC)cc1 + hydrogen atom ([H]) | 106.6 |
| C-H | C=CCC(=O)C=CC(O)c1[c]cc(OC)cc1 + hydrogen atom ([H]) | 112.8 |
| C-H | C=CCC(=O)C=CC(O)c1c[c]c(OC)cc1 + hydrogen atom ([H]) | 113.1 |
| C-H | [CH2]Oc1ccc(C(O)C=CC(=O)CC=C)cc1 + hydrogen atom ([H]) | 97.8 |

**C=CCC(=O)C=CCO**

| bond | radicals formed | enthalpy of homolysis (kcal/mol) |
| --- | --- | --- |
| C-C | vinyl radical ([CH]=C) + [CH2]C(=O)C=CCO | 93.7 |
| C-C | allyl radical ([CH2]C=C) + O=[C]C=CCO | 67.9 |
| C-C | C=CC[C]=O + [CH]=CCO | 95.8 |
| C-C | [CH]=CC(=O)CC=C + [CH2]O | 97.2 |
| C-O | [CH2]C=CC(=O)CC=C + hydroxyl radical ([OH]) | 75.7 |
| C-H | [CH]=CCC(=O)C=CCO + hydrogen atom ([H]) | 111.3 |
| C-H | C=[C]CC(=O)C=CCO + hydrogen atom ([H]) | 108.1 |
| C-H | C=C[CH]C(=O)C=CCO + hydrogen atom ([H]) | 79.7 |
| C-H | C=CCC(=O)[C]=CCO + hydrogen atom ([H]) | 108.6 |
| C-H | C=CCC(=O)C=[C]CO + hydrogen atom ([H]) | 106.0 |
| C-H | C=CCC(=O)C=C[CH]O + hydrogen atom ([H]) | 75.6 |
| O-H | C=CCC(=O)C=CC[O] + hydrogen atom ([H]) | 105.1 |

**C=CCC(O)C=CC(=O)c1cccs1**

| bond | radicals formed | enthalpy of homolysis (kcal/mol) |
| --- | --- | --- |
| C-C | vinyl radical ([CH]=C) + [CH2]C(O)C=CC(=O)c1cccs1 | 101.8 |
| C-C | allyl radical ([CH2]C=C) + O=C(C=C[CH]O)c1cccs1 | 44.4 |
| C-O | C=CC[CH]C=CC(=O)c1cccs1 + hydroxyl radical ([OH]) | 79.3 |
| C-C | C=CC[CH]O + [CH]=CC(=O)c1cccs1 | 99.0 |
| C-C | [CH]=CC(O)CC=C + O=[C]c1cccs1 | 97.3 |
| C-C | C=CCC(O)C=C[C]=O + [c]1cccs1 | 103.2 |
| C-H | [CH]=CCC(O)C=CC(=O)c1cccs1 + hydrogen atom ([H]) | 111.4 |
| C-H | C=[C]CC(O)C=CC(=O)c1cccs1 + hydrogen atom ([H]) | 108.1 |
| C-H | C=C[CH]C(O)C=CC(=O)c1cccs1 + hydrogen atom ([H]) | 87.0 |
| C-H | C=CC[C](O)C=CC(=O)c1cccs1 + hydrogen atom ([H]) | 66.7 |
| O-H | C=CCC([O])C=CC(=O)c1cccs1 + hydrogen atom ([H]) | 107.2 |
| C-H | C=CCC(O)[C]=CC(=O)c1cccs1 + hydrogen atom ([H]) | 107.5 |
| C-H | C=CCC(O)C=[C]C(=O)c1cccs1 + hydrogen atom ([H]) | 108.1 |
| C-H | C=CCC(O)C=CC(=O)c1[c]ccs1 + hydrogen atom ([H]) | 115.0 |
| C-H | C=CCC(O)C=CC(=O)c1c[c]cs1 + hydrogen atom ([H]) | 115.6 |
| C-H | C=CCC(O)C=CC(=O)c1cc[c]s1 + hydrogen atom ([H]) | 117.2 |